# Effects of one substituent, calculated (gas phase, 298.15 K, ±0.5 kcal/mol)

## Bond dissociation enthalpy

| substituent | molecule | product | bond dissociation enthalpy (kcal/mol) |
| --- | --- | --- | --- |
| ethynyl | C#CCNc1cccc(-c2ccccc2)c1 | C#C[CH2] + [NH]c1cccc(-c2ccccc2)c1 | 60.6 |
| mercapto | SCNc1cccc(-c2ccccc2)c1 | [CH2]S + [NH]c1cccc(-c2ccccc2)c1 | 68.5 |
| acetyl | CC(=O)CNc1cccc(-c2ccccc2)c1 | [CH2]C(C)=O + [NH]c1cccc(-c2ccccc2)c1 | 68.9 |
| amino | NCNc1cccc(-c2ccccc2)c1 | [CH2]N + [NH]c1cccc(-c2ccccc2)c1 | 69.4 |
| carboxy | O=C(O)CNc1cccc(-c2ccccc2)c1 | [CH2]C(=O)O + [NH]c1cccc(-c2ccccc2)c1 | 69.5 |

## Deprotonation enthalpy

| substituent | molecule | product | deprotonation enthalpy (kcal/mol) |
| --- | --- | --- | --- |
| nitro | O=CCCCC[N+](=O)[O-] | O=CCCC[CH-][N+](=O)[O-] | 349.1 |
| acetyl | CC(=O)CCCCC=O | CC(=O)[CH-]CCCC=O | 360.1 |
| methoxycarbonyl | COC(=O)CCCCC=O | COC(=O)[CH-]CCCC=O | 363.3 |
| methylsulfonyl | CS(=O)(=O)CCCCC=O | CS(=O)(=O)[CH-]CCCC=O | 363.9 |
| cyano | N#CCCCCC=O | N#C[CH-]CCCC=O | 367.8 |

| substituent | molecule | product | deprotonation enthalpy (kcal/mol) |
| --- | --- | --- | --- |
| nitro | CC(C)(C)C(C)(C)C[N+](=O)[O-] | CC(C)(C)C(C)(C)[CH-][N+](=O)[O-] | 355.2 |
| formyl | CC(C)(C)C(C)(C)CC=O | CC(C)(C)C(C)(C)[CH-]C=O | 359.2 |
| methylsulfonyl | CC(C)(C)C(C)(C)CS(C)(=O)=O | CC(C)(C)C(C)(C)[CH-]S(C)(=O)=O | 364.9 |
| methoxycarbonyl | COC(=O)CC(C)(C)C(C)(C)C | COC(=O)[CH-]C(C)(C)C(C)(C)C | 367.9 |
| carbamoyl | CC(C)(C)C(C)(C)CC(N)=O | CC(C)(C)C(C)(C)[CH-]C(N)=O | 370.4 |